Bonds broken and formed, computed (isolated molecules, 298.15 K, bond dissociation enthalpies in kJ/mol, machine-learned potential, ±2 kJ/mol)

O=[N+]([O-])C1CCc2[nH]ccc2C1 + N (ammonia) -> N[N+](=O)[O-] + c1cc2c([nH]1)CCCC2
Broken: N-C in O=[N+]([O-])C1CCc2[nH]ccc2C1 262.8, N-H in N (ammonia) 448.6
Formed: N-N in N[N+](=O)[O-] 215.4, C-H in c1cc2c([nH]1)CCCC2 414.2
ΔH = 711.4 - 629.6 = 81.8 kJ/mol